Electron affinities of radicals (calculated, isolated molecules, 298.15 K, machine-learned potential, ±0.4 kcal/mol)

| radical | anion | electron affinity (kcal/mol) |
| --- | --- | --- |
| [O]CC(O)C=CF | [O-]CC(O)C=CF | 61.6 |
| [O]C(C=CF)CO | [O-]C(C=CF)CO | 64.1 |